Computed bonds broken and formed (gas phase, 298.15 K, bond dissociation enthalpies in kJ/mol, from a machine-learned potential, ±2 kJ/mol)

CC(C)c1cocc1O + hydrogen bromide, Br → CC(Br)c1cocc1O + methane, C
Broken: C-C in CC(C)c1cocc1O 324.8, Br-H in hydrogen bromide, Br 364.7
Formed: C-Br in CC(Br)c1cocc1O 256.6, C-H in methane, C 438.0
ΔH = 689.5 - 694.6 = -5.1 kJ/mol

CCc1ccoc1 + hydrogen chloride, Cl → ClCCc1ccoc1 + hydrogen, [H][H]
Broken: C-H in CCc1ccoc1 425.0, Cl-H in hydrogen chloride, Cl 431.1
Formed: C-Cl in ClCCc1ccoc1 356.1, H-H in hydrogen, [H][H] 435.4
ΔH = 856.1 - 791.5 = 64.6 kJ/mol

CCc1cocc1C=O + hydrogen peroxide, OO → water, O + CCc1cocc1C(=O)O
Broken: H-C in CCc1cocc1C=O 377.2, O-O in hydrogen peroxide, OO 209.5
Formed: H-O in water, O 496.4, C-O in CCc1cocc1C(=O)O 456.2
ΔH = 586.7 - 952.6 = -365.9 kJ/mol